Computed geometry (isolated molecules, Å, at the energy minimum)

22
C8H12O2
C 1.774 -0.007 0.421
H -2.481 2.142 1.439
H 1.749 1.056 0.669
H 2.463 -0.618 2.381
H 1.681 -1.903 1.462
C 1.650 -0.837 1.690
H 0.709 -0.633 2.201
C 0.880 0.502 -1.876
C -2.822 0.092 0.623
C -1.848 -0.737 -0.025
C -0.686 -0.034 -0.041
H -3.853 -0.136 0.821
O -0.876 1.185 0.548
O -0.050 0.168 -2.888
H 1.864 0.283 -2.287
H -1.985 -1.729 -0.418
H 0.839 1.571 -1.641
H 0.694 -1.363 -0.861
H -0.931 0.260 -2.515
C -2.177 1.237 0.946
C 0.669 -0.303 -0.594
H 2.737 -0.198 -0.055

Structure: CC[C@H](CO)c1ccco1